Distorted molecules, calculated positions (pm) and forces (nN, ±0.014). Atoms in the order of the SMILES, hydrogens last

N#C[C@@H]1CCC[C@@H]1O[N+](=O)[O-]

Energy above the relaxed shape: 158 zJ

atom x y z Fx Fy Fz
N1 -85.5 270.7 75.7 0.025 -0.077 0.021
C2 -48.2 161.8 86.5 -0.060 0.058 -0.088
C3 2.7 24.8 97.2 0.072 -0.528 0.150
C4 155.1 21.7 79.2 0.014 0.027 0.042
C5 175.8 40.6 -72.2 0.037 -0.044 -0.003
C6 45.4 -8.4 -139.1 0.059 -0.377 0.081
C7 -41.2 -58.6 -23.8 0.688 -5.614 0.865
O8 -177.7 -42.8 -63.7 0.698 -0.397 0.189
N9 -270.1 -107.4 21.3 -0.092 -0.171 0.336
O10 -225.9 -165.9 117.2 -0.182 0.121 -0.092
O11 -383.0 -94.7 -15.3 0.017 0.023 -0.064
H12 -30.7 -17.9 191.4 0.014 0.010 0.004
H13 205.5 96.8 139.4 -0.014 0.022 -0.016
H14 190.6 -76.3 111.0 -0.022 -0.003 -0.009
H15 192.1 145.7 -95.0 0.000 0.013 -0.008
H16 262.9 -14.3 -107.2 -0.041 0.015 0.010
H17 -6.7 73.9 -187.9 -0.059 0.012 0.026
H18 61.4 -86.3 -213.0 -0.002 0.038 -0.005
H19 -16.9 -195.0 5.3 -1.151 6.873 -1.441

COS(=O)(=O)OC[C@@H]1CO1

Energy above the relaxed shape: 76 zJ

atom x y z Fx Fy Fz
C1 149.8 165.8 110.7 -1.205 3.122 -1.239
O2 63.0 199.0 -6.3 1.332 -0.101 1.552
S3 101.1 128.8 -139.9 -4.385 -0.503 0.597
O4 237.4 139.0 -164.7 2.768 -1.076 -0.006
O5 7.3 178.1 -232.8 -0.499 -0.025 -0.642
O6 60.9 -23.3 -104.6 5.216 2.314 -0.807
C7 -73.0 -53.5 -81.5 -1.095 0.412 -1.248
C8 -67.7 -175.8 2.0 -4.753 0.798 1.023
C9 -182.4 -195.8 99.3 2.614 3.557 -1.946
O10 -48.8 -153.5 138.0 -0.419 -0.164 1.356
H11 131.2 65.4 134.6 -0.460 -2.044 0.988
H12 114.6 238.1 186.9 0.624 -1.109 -0.634
H13 253.7 180.6 83.9 0.000 0.258 -0.018
H14 -117.1 -62.0 -181.5 -0.656 -0.733 0.665
H15 -121.1 29.2 -30.1 -0.298 -0.094 0.453
H16 -23.0 -262.8 -36.8 1.032 -1.288 -0.845
H17 -261.0 -121.1 112.2 0.700 -0.081 -0.344
H18 -208.8 -292.2 123.4 -0.513 -3.242 1.096

CC(C)[C@H]1C=C[C@@H](CN)C=C1

Energy above the relaxed shape: 967 zJ

atom x y z Fx Fy Fz
C1 -61.7 139.2 -138.1 -7.836 -0.857 -2.514
C2 38.7 202.4 -53.3 5.211 -3.640 -1.655
C3 -6.8 320.5 8.2 -3.029 -2.930 14.027
C4 90.1 99.9 54.5 1.064 -4.736 -4.491
C5 -15.1 30.0 134.6 0.631 -2.501 2.959
C6 -19.2 -108.2 164.9 -10.248 10.066 2.614
C7 38.6 -201.0 82.1 4.169 -8.874 -0.069
C8 -59.9 -307.1 -4.7 -0.392 9.356 6.032
N9 -136.8 -227.8 -90.7 10.437 -15.874 -13.812
C10 144.4 -139.9 -3.6 -4.763 -17.577 2.838
C11 160.0 -22.6 -19.7 4.770 21.019 -4.331
H12 -108.7 221.4 -210.5 2.074 -3.269 1.387
H13 -32.0 41.6 -183.8 0.201 2.032 -0.412
H14 -162.1 104.6 -83.1 3.416 1.445 -0.694
H15 122.9 232.6 -126.0 -0.901 -1.222 1.852
H16 -108.5 281.2 80.2 3.865 1.464 -2.723
H17 -57.4 386.9 -43.1 -2.497 6.075 -4.630
H18 56.9 354.0 98.5 -1.050 0.243 -3.181
H19 171.9 141.2 109.7 0.187 1.049 1.313
H20 -76.3 92.3 196.1 -0.679 0.478 0.482
H21 -123.4 -125.1 233.9 5.166 -0.438 -2.752
H22 85.9 -270.9 159.3 0.186 0.217 -1.825
H23 -1.6 -382.3 -36.8 2.763 -3.763 -3.032
H24 -123.6 -338.0 72.0 -1.589 -1.810 1.875
H25 -74.5 -177.3 -155.4 -0.155 -1.570 -0.369
H26 -174.2 -159.7 -59.9 -10.867 16.850 10.468
H27 192.6 -212.2 -63.0 1.468 -1.101 -1.039
H28 238.3 8.1 -97.0 -1.602 -0.134 1.681

O=[N+]([O-])/C=C/C=C\C=C\CO

Energy above the relaxed shape: 203 zJ

atom x y z Fx Fy Fz
O1 18.1 -28.1 403.4 -0.009 0.004 0.016
N2 51.2 -144.9 388.0 0.047 -0.113 0.032
O3 72.3 -224.6 478.8 -0.018 0.059 -0.009
C4 67.7 -196.5 253.6 -0.051 0.195 0.096
C5 46.4 -118.0 147.6 0.246 -0.891 1.515
C6 61.2 -165.5 12.2 0.873 -3.048 8.152
C7 36.7 -81.4 -79.0 1.343 -4.187 -16.441
C8 -2.1 47.8 -101.7 -1.459 4.814 2.572
C9 -21.0 114.7 -216.5 0.199 -0.659 -0.181
C10 -64.8 257.3 -222.9 -0.078 0.038 0.129
O11 -185.2 272.0 -297.1 0.124 -0.032 0.009
H12 97.5 -300.1 252.4 -0.010 0.018 0.002
H13 16.8 -15.8 166.9 0.000 0.002 -0.037
H14 91.8 -268.5 -0.4 -0.089 0.311 -0.551
H15 54.1 -138.1 -194.8 -0.762 2.476 4.777
H16 -18.3 99.9 -8.1 -0.350 1.152 -0.056
H17 -6.4 64.2 -311.4 0.024 -0.083 -0.012
H18 9.0 317.3 -275.9 0.023 -0.025 -0.014
H19 -75.2 297.9 -121.9 0.006 -0.004 -0.018
H20 -252.8 219.7 -253.7 -0.057 -0.022 0.018